# Conformers (computed, isolated molecules, atoms numbered as in the SMILES, hydrogens last, ±0.1 kcal/mol)

## NC[C@@H]1C[C@@H]2[C@H](Cl)[C@@H]2[C@@H](F)C1

conformer,shape,relative energy (kcal/mol)
1,H12-N1-C2-C3 -69°; N1-C2-C3-C4 -61°,0.00
2,H12-N1-C2-C3 -176°; N1-C2-C3-C4 -175°,0.19
3,H12-N1-C2-C3 62°; N1-C2-C3-C4 -63°,0.38
4,H12-N1-C2-C3 53°; N1-C2-C3-C4 -174°,0.40
5,H12-N1-C2-C3 60°; N1-C2-C3-C4 65°,0.76

## NC[C@@H]1C[C@H]2[C@@H](Cl)[C@@H]2[C@H](F)C1

conformer,shape,relative energy (kcal/mol)
1,H12-N1-C2-C3 -165°; N1-C2-C3-C4 66°,0.00
2,H12-N1-C2-C3 -77°; N1-C2-C3-C4 -171°,0.16
3,H12-N1-C2-C3 -175°; N1-C2-C3-C4 -62°,0.20
4,H12-N1-C2-C3 60°; N1-C2-C3-C4 -61°,0.34
5,H12-N1-C2-C3 57°; N1-C2-C3-C4 -170°,0.56